## Reaction enthalpies from bond strengths (calculated, gas phase, 298.15 K, bond dissociation enthalpies in kcal/mol, from a machine-learned potential, ±0.5 kcal/mol)

CC(=O)OC1COC1=O + hydrogen sulfide, S → methanethiol, CS + O=COC1COC1=O
Broken: C-C in CC(=O)OC1COC1=O 97.0, S-H in hydrogen sulfide, S 90.9
Formed: C-S in methanethiol, CS 74.4, C-H in O=COC1COC1=O 100.9
ΔH = 187.9 - 175.3 = 12.6 kcal/mol